Geometry and vibrations, computed (gas phase, Å, at the energy minimum)

N=C(CCC(=O)O)OCCl, C5H8ClNO3

Vibrational wavenumbers, cm⁻¹: 19, 48, 73, 87, 131, 164, 235, 278, 324, 438, 471, 518, 583, 618, 665, 717, 801, 821, 889, 915, 964, 991, 1002, 1065, 1074, 1130, 1169, 1210, 1247, 1248, 1318, 1342, 1364, 1424, 1437, 1471, 1484, 1516, 1717, 1813, 3063, 3084, 3103, 3114, 3142, 3173, 3525, 3768
Zero-point energy: 86.9 kcal/mol
Entropy at 298.15 K (vibrations below 60 cm^-1 counted as 60): 435.6 J/(mol K)
Rotational constants (GHz): 2.342, 0.470, 0.444

18
N=C(CCC(=O)O)OCCl C5H8ClNO3
N -0.682 1.579 -0.645
C 0.031 0.988 0.218
C 1.304 0.214 0.027
C 1.022 -1.273 -0.164
C 0.418 -1.564 -1.511
O 0.398 -0.807 -2.447
O -0.089 -2.808 -1.570
O -0.348 0.956 1.521
C -1.585 1.588 1.776
Cl -1.938 1.356 3.488
H -0.268 1.466 -1.565
H 1.928 0.352 0.907
H 1.829 0.600 -0.844
H 0.363 -1.659 0.613
H 1.946 -1.850 -0.102
H -0.427 -2.925 -2.467
H -2.378 1.135 1.190
H -1.523 2.652 1.574

O=C(OCOC1(OCCCO)CC1)[C@]12CNC[C@H]1CCCN2, C15H26N2O5

Vibrational wavenumbers, cm⁻¹: 16, 22, 32, 38, 52, 64, 78, 91, 116, 126, 164, 171, 174, 194, 221, 244, 251, 254, 276, 288, 306, 331, 361, 371, 388, 398, 410, 460, 493, 499, 516, 586, 589, 628, 676, 720, 744, 746, 779, 796, 807, 815, 836, 868, 882, 907, 908, 921, 928, 947, 948, 966, 976, 979, 994, 1029, 1038, 1050, 1053, 1065, 1084, 1089, 1092, 1100, 1105, 1120, 1130, 1146, 1153, 1156, 1162, 1176, 1189, 1190, 1202, 1222, 1230, 1252, 1254, 1270, 1296, 1303, 1307, 1311, 1318, 1328, 1343, 1351, 1356, 1366, 1372, 1379, 1385, 1400, 1406, 1438, 1443, 1450, 1456, 1482, 1486, 1491, 1496, 1503, 1512, 1516, 1520, 1523, 1524, 1528, 1531, 1768, 2963, 2997, 3021, 3030, 3036, 3042, 3045, 3049, 3060, 3065, 3067, 3076, 3078, 3089, 3091, 3095, 3106, 3109, 3145, 3153, 3156, 3248, 3259, 3517, 3556, 3859
Zero-point energy: 262.6 kcal/mol
Entropy at 298.15 K (vibrations below 60 cm^-1 counted as 60): 648.7 J/(mol K)
Rotational constants (GHz): 0.378, 0.212, 0.159

48
O=C(OCOC1(OCCCO)CC1)[C@]12CNC[C@H]1CCCN2 C15H26N2O5
O 1.520 2.092 1.960
C 0.952 1.500 1.073
O 1.441 0.399 0.490
C 2.591 -0.181 1.125
O 2.759 -1.455 0.614
C 1.948 -2.425 1.218
O 0.598 -2.307 0.976
C 0.258 -2.495 -0.399
C -1.248 -2.591 -0.499
C -1.705 -2.709 -1.934
O -1.158 -3.906 -2.477
C 2.331 -2.921 2.562
C 2.557 -3.774 1.312
C -0.438 1.855 0.567
C -1.462 0.912 1.225
N -2.661 0.989 0.390
C -2.214 1.335 -0.974
C -0.689 1.550 -0.917
C -0.146 2.615 -1.864
C -0.495 4.025 -1.401
C -0.085 4.205 0.049
N -0.797 3.228 0.872
H 3.470 0.403 0.865
H 2.427 -0.185 2.203
H 0.731 -3.406 -0.771
H 0.633 -1.650 -0.983
H -1.708 -1.704 -0.060
H -1.596 -3.457 0.066
H -2.797 -2.731 -1.972
H -1.363 -1.840 -2.508
H -1.461 -3.997 -3.381
H 3.206 -2.490 3.025
H 1.531 -3.211 3.225
H 3.574 -3.890 0.971
H 1.900 -4.617 1.166
H -1.061 -0.103 1.236
H -1.684 1.205 2.250
H -3.217 1.757 0.735
H -2.451 0.530 -1.672
H -2.729 2.231 -1.318
H -0.202 0.601 -1.137
H 0.943 2.520 -1.911
H -0.519 2.433 -2.874
H -1.568 4.203 -1.486
H 0.011 4.760 -2.028
H -0.351 5.199 0.405
H 1.007 4.103 0.139
H -0.582 3.396 1.848

CO[C@H]1CCC[C@H](N(C)c2csc3c2CCCC3)O1, C15H23NO2S

Vibrational wavenumbers, cm⁻¹: 30, 39, 49, 100, 106, 116, 132, 144, 165, 213, 225, 250, 271, 280, 294, 308, 313, 322, 328, 389, 395, 427, 466, 488, 499, 531, 535, 568, 579, 639, 678, 685, 728, 740, 819, 830, 841, 872, 878, 893, 896, 927, 932, 948, 977, 986, 1014, 1051, 1056, 1071, 1084, 1095, 1100, 1108, 1130, 1152, 1157, 1160, 1169, 1187, 1190, 1204, 1208, 1227, 1240, 1251, 1275, 1280, 1293, 1301, 1348, 1362, 1370, 1372, 1378, 1380, 1386, 1391, 1403, 1410, 1432, 1446, 1454, 1478, 1478, 1482, 1487, 1491, 1494, 1496, 1501, 1504, 1506, 1519, 1522, 1536, 1614, 2982, 3008, 3014, 3023, 3027, 3027, 3032, 3040, 3046, 3052, 3065, 3070, 3080, 3085, 3089, 3091, 3091, 3094, 3101, 3109, 3146, 3148, 3257
Zero-point energy: 229.8 kcal/mol
Entropy at 298.15 K (vibrations below 60 cm^-1 counted as 60): 567.7 J/(mol K)
Rotational constants (GHz): 0.549, 0.237, 0.190

42
CO[C@H]1CCC[C@H](N(C)c2csc3c2CCCC3)O1 C15H23NO2S
C 1.739 -2.774 1.031
O 0.330 -2.921 1.047
C -0.194 -3.178 -0.228
C -1.669 -3.492 -0.066
C -2.451 -2.243 0.317
C -2.145 -1.135 -0.686
C -0.641 -0.903 -0.728
N -0.196 0.124 -1.646
C -0.645 -0.060 -3.015
C -0.327 1.433 -1.145
C -1.085 2.424 -1.708
S -0.929 3.908 -0.858
C 0.161 3.214 0.275
C 0.408 1.898 0.004
C 1.429 1.111 0.776
C 2.372 2.046 1.528
C 1.577 3.088 2.308
C 0.821 4.015 1.357
O 0.031 -2.100 -1.111
H 2.214 -3.668 0.617
H 2.055 -2.643 2.062
H 2.041 -1.910 0.439
H 0.346 -4.012 -0.685
H -1.778 -4.279 0.679
H -2.031 -3.876 -1.022
H -2.158 -1.922 1.319
H -3.519 -2.457 0.344
H -2.639 -0.200 -0.413
H -2.496 -1.429 -1.677
H -0.312 -0.614 0.270
H -0.440 -1.085 -3.309
H -1.714 0.141 -3.157
H -0.082 0.613 -3.659
H -1.724 2.362 -2.572
H 1.977 0.468 0.084
H 0.941 0.449 1.498
H 3.007 1.469 2.200
H 3.028 2.553 0.815
H 0.863 2.576 2.959
H 2.233 3.678 2.949
H 0.082 4.604 1.903
H 1.519 4.727 0.906

CO[C@H]1CCC[C@@H](N(C)c2csc3c2CCCC3)O1, C15H23NO2S

Vibrational wavenumbers, cm⁻¹: 32, 40, 49, 103, 108, 116, 126, 133, 168, 174, 225, 244, 258, 268, 280, 307, 311, 337, 348, 392, 404, 441, 466, 483, 495, 507, 535, 552, 569, 611, 631, 686, 703, 757, 820, 834, 853, 871, 875, 888, 913, 923, 940, 959, 975, 1007, 1036, 1054, 1068, 1082, 1090, 1106, 1113, 1128, 1140, 1154, 1158, 1165, 1181, 1186, 1199, 1206, 1208, 1211, 1239, 1258, 1271, 1275, 1285, 1292, 1337, 1348, 1349, 1363, 1370, 1375, 1383, 1384, 1405, 1416, 1430, 1448, 1460, 1479, 1483, 1484, 1489, 1493, 1494, 1497, 1500, 1504, 1505, 1509, 1522, 1523, 1606, 2847, 2917, 2956, 3013, 3021, 3023, 3026, 3029, 3042, 3050, 3056, 3068, 3079, 3084, 3088, 3091, 3092, 3096, 3111, 3113, 3147, 3150, 3243
Zero-point energy: 229.2 kcal/mol
Entropy at 298.15 K (vibrations below 60 cm^-1 counted as 60): 570.0 J/(mol K)
Rotational constants (GHz): 0.503, 0.267, 0.221

42
CO[C@H]1CCC[C@@H](N(C)c2csc3c2CCCC3)O1 C15H23NO2S
C -2.915 0.600 -0.465
O -2.600 -0.378 -1.445
C -1.837 -1.412 -0.938
C -1.633 -2.467 -1.997
C -0.688 -3.540 -1.462
C 0.593 -2.925 -0.899
C 0.234 -1.829 0.091
N 1.389 -1.103 0.596
C 2.290 -1.986 1.327
C 0.998 0.040 1.359
C 0.757 0.047 2.705
S 0.338 1.613 3.262
C 0.482 2.281 1.682
C 0.847 1.336 0.766
C 1.101 1.676 -0.673
C 1.294 3.181 -0.842
C 0.193 3.952 -0.121
C 0.282 3.738 1.390
O -0.585 -0.876 -0.546
H -3.563 1.326 -0.947
H -3.445 0.143 0.376
H -2.015 1.090 -0.093
H -2.319 -1.840 -0.042
H -2.595 -2.892 -2.281
H -1.205 -1.972 -2.871
H -1.193 -4.098 -0.668
H -0.448 -4.259 -2.244
H 1.192 -3.699 -0.422
H 1.188 -2.468 -1.693
H -0.333 -2.270 0.937
H 1.779 -2.575 2.102
H 3.056 -1.381 1.803
H 2.774 -2.675 0.639
H 0.806 -0.779 3.395
H 0.261 1.333 -1.280
H 1.973 1.121 -1.022
H 1.304 3.435 -1.903
H 2.264 3.476 -0.431
H 0.256 5.017 -0.343
H -0.779 3.603 -0.479
H 1.120 4.313 1.794
H -0.618 4.108 1.884

C=C[C@H]1CN[C@H](OC2CCCCC2)C[C@@H]2C[C@H](C(F)F)NC[C@@H]21, C18H30F2N2O

Vibrational wavenumbers, cm⁻¹: 14, 28, 40, 51, 69, 90, 93, 109, 119, 158, 174, 184, 194, 226, 229, 242, 266, 288, 306, 321, 339, 379, 392, 404, 415, 441, 450, 464, 466, 486, 505, 514, 552, 558, 582, 612, 625, 632, 684, 770, 799, 800, 807, 817, 860, 862, 904, 907, 911, 922, 936, 944, 968, 977, 990, 1008, 1012, 1030, 1040, 1048, 1061, 1071, 1077, 1086, 1094, 1099, 1102, 1107, 1118, 1128, 1129, 1146, 1164, 1172, 1177, 1185, 1188, 1200, 1201, 1222, 1229, 1269, 1276, 1282, 1290, 1291, 1293, 1304, 1310, 1318, 1331, 1340, 1342, 1346, 1358, 1367, 1371, 1377, 1379, 1382, 1386, 1386, 1396, 1401, 1402, 1406, 1408, 1420, 1424, 1452, 1459, 1479, 1487, 1487, 1490, 1492, 1494, 1495, 1499, 1500, 1513, 1522, 1688, 2969, 2972, 2976, 3005, 3013, 3018, 3020, 3021, 3024, 3025, 3026, 3027, 3030, 3034, 3036, 3074, 3076, 3076, 3077, 3079, 3082, 3089, 3106, 3109, 3111, 3133, 3153, 3237, 3496, 3561
Zero-point energy: 296.7 kcal/mol
Entropy at 298.15 K (vibrations below 60 cm^-1 counted as 60): 642.2 J/(mol K)
Rotational constants (GHz): 0.408, 0.110, 0.092

53
C=C[C@H]1CN[C@H](OC2CCCCC2)C[C@@H]2C[C@H](C(F)F)NC[C@@H]21 C18H30F2N2O
C 4.237 1.799 1.979
C 3.193 2.234 1.274
C 1.876 1.540 1.032
C 1.763 1.258 -0.485
N 0.424 1.288 -1.049
C -0.431 0.172 -0.697
O -1.703 0.388 -1.255
C -1.756 0.285 -2.679
C -2.980 1.055 -3.133
C -3.154 0.966 -4.647
C -3.214 -0.485 -5.112
C -1.987 -1.257 -4.642
C -1.837 -1.168 -3.125
C -0.649 -0.068 0.790
C 0.560 -0.673 1.504
C 0.062 -1.454 2.735
C 1.163 -1.649 3.760
C 0.720 -2.544 4.889
F 0.429 -3.789 4.422
F 1.737 -2.690 5.783
N 1.497 -0.349 4.332
C 1.400 0.755 3.374
C 1.669 0.320 1.932
H 5.140 2.389 2.041
H 4.232 0.859 2.513
H 3.289 3.191 0.770
H 1.091 2.273 1.260
H 2.353 2.006 -1.016
H 2.217 0.290 -0.713
H -0.049 2.141 -0.773
H 0.035 -0.728 -1.123
H -0.858 0.750 -3.098
H -2.892 2.093 -2.810
H -3.855 0.632 -2.631
H -2.312 1.465 -5.136
H -4.056 1.501 -4.949
H -4.112 -0.957 -4.701
H -3.300 -0.531 -6.199
H -2.050 -2.301 -4.950
H -1.094 -0.840 -5.118
H -2.702 -1.626 -2.637
H -0.951 -1.717 -2.799
H -0.970 0.862 1.269
H -1.485 -0.767 0.874
H 1.013 -1.399 0.821
H -0.343 -2.415 2.422
H -0.749 -0.899 3.216
H 2.018 -2.151 3.285
H -0.147 -2.157 5.423
H 2.418 -0.380 4.745
H 0.398 1.193 3.423
H 2.095 1.533 3.681
H 2.605 -0.246 1.929